Tautomers (computed, gas phase, 298.15 K, ±0.018 eV)

tautomer A	tautomer B	ΔH (A to B) (eV)	ΔG (A to B) (eV)
CN(C)CNC(=O)CO	CN(C)CNC(O)=CO	1.030	1.064
CN(C)CNC(=O)CO	CN(C)CNC(O)C=O	0.730	0.768
CN(C)CNC(=O)CO	CN(C)CN=C(O)CO	0.389	0.432
NC(S)C(=O)NCCO	NC(S)C(O)=NCCO	0.589	0.579
NC(S)C(=O)NCCO	NC(=S)C(O)NCCO	0.390	0.404
NC(S)C(=O)NCCO	N=C(S)C(O)NCCO	0.828	0.843
NC(S)C(=O)NCCO	NC(S)=C(O)NCCO	0.854	0.830
O=C=CC(F)(F)F	OC#CC(F)(F)F	1.533	1.475
NC(=O)C1CC(N)CO1	NC(O)=C1CC(N)CO1	1.119	1.081
NC(=O)C1CC(N)CO1	N=C(O)C1CC(N)CO1	0.569	0.557
CCCC(=O)N(C)C	CCC=C(O)N(C)C	1.018	1.052
CSC(C)CC(N)=O	CSC(C)CC(=N)O	0.522	0.526
CSC(C)CC(N)=O	CSC(C)C=C(N)O	0.870	0.876
O=CCNC(=O)CS	O=C(CS)NC=CO	0.149	0.202
O=CCNC(=O)CS	O=CCN=C(O)CS	0.635	0.671
O=CCNC(=O)CS	O=CCNC(O)C=S	1.301	1.325
O=CCNC(=O)CS	OC=CN=C(O)CS	0.670	0.709
CC(=O)NC(C)(C)CN	CC(O)=NC(C)(C)CN	0.502	0.550
CC(=O)NC(C)(C)CN	C=C(O)NC(C)(C)CN	1.088	1.145
O=C(O)C1CCOC1=O	O=C1OCCC1=C(O)O	0.420	0.419
O=C(O)C1CCOC1=O	O=C(O)C1=C(O)OCC1	0.401	0.400
ON=Cc1cccs1	O=NCc1cccs1	0.822	0.796
CNC[N+](=O)[O-]	CNC=[N+]([O-])O	0.496	0.476
CCNC(=O)OCF	CCN=C(O)OCF	0.883	0.893